## Computed conformers of CC(C)[C@@H](O)[C@@H](O)CCl (isolated molecules, atoms numbered as in the SMILES, hydrogens last, ±0.4 kJ/mol)

| conformer | shape | ΔE (kJ/mol) |
| --- | --- | --- |
| 1 | C1-C2-C4-O5 61°; C2-C4-O5-H18 175°; C2-C4-C6-O7 -178°; C4-C6-O7-H20 171°; C4-C6-C8-Cl9 -175°; hydrogen bond O5-H···O7 2.18 Å | 0.00 |
| 2 | C1-C2-C4-O5 62°; C2-C4-O5-H18 -57°; C2-C4-C6-O7 54°; C4-C6-O7-H20 173°; C4-C6-C8-Cl9 -179° | 6.09 |
| 3 | C1-C2-C4-O5 -47°; C2-C4-O5-H18 -180°; C2-C4-C6-O7 178°; C4-C6-O7-H20 171°; C4-C6-C8-Cl9 -171°; hydrogen bond O5-H···O7 2.19 Å | 11.25 |
| 4 | C1-C2-C4-O5 160°; C2-C4-O5-H18 -49°; C2-C4-C6-O7 59°; C4-C6-O7-H20 171°; C4-C6-C8-Cl9 -179° | 12.11 |
| 5 | C1-C2-C4-O5 66°; C2-C4-O5-H18 -60°; C2-C4-C6-O7 -74°; C4-C6-O7-H20 -42°; C4-C6-C8-Cl9 61°; hydrogen bond O7-H···O5 2.11 Å | 13.17 |